## Bond dissociation enthalpy by substituent (calculated, gas phase, 298.15 K, from a machine-learned potential, ±0.5 kcal/mol)

{"substituent": "phenoxy", "molecule": "C[Si](C)(C)Cc1cccc(Oc2ccccc2)c1", "product": "C[Si](C)(C)Cc1[c]ccc(Oc2ccccc2)c1 + [H]", "bond_dissociation_enthalpy_kcal_per_mol": 113.3}
{"substituent": "H", "molecule": "C[Si](C)(C)Cc1ccccc1", "product": "C[Si](C)(C)Cc1[c]cccc1 + [H]", "bond_dissociation_enthalpy_kcal_per_mol": 112.5}
{"substituent": "oxiranyl", "molecule": "C[Si](C)(C)Cc1cccc(C2CO2)c1", "product": "C[Si](C)(C)Cc1[c]ccc(C2CO2)c1 + [H]", "bond_dissociation_enthalpy_kcal_per_mol": 112.8}
{"substituent": "methylsulfonyl", "molecule": "C[Si](C)(C)Cc1cccc(S(C)(=O)=O)c1", "product": "C[Si](C)(C)Cc1[c]ccc(S(C)(=O)=O)c1 + [H]", "bond_dissociation_enthalpy_kcal_per_mol": 112.8}
{"substituent": "methoxymethyl", "molecule": "COCc1cccc(C[Si](C)(C)C)c1", "product": "COCc1cc[c]c(C[Si](C)(C)C)c1 + [H]", "bond_dissociation_enthalpy_kcal_per_mol": 112.7}
{"substituent": "cyano", "molecule": "C[Si](C)(C)Cc1cccc(C#N)c1", "product": "C[Si](C)(C)Cc1[c]ccc(C#N)c1 + [H]", "bond_dissociation_enthalpy_kcal_per_mol": 112.9}

{"substituent": "H", "molecule": "CC(=O)C=O", "product": "C[C]=O + [CH]=O", "bond_dissociation_enthalpy_kcal_per_mol": 72.4}
{"substituent": "4-chlorophenyl", "molecule": "CC(=O)C(=O)c1ccc(Cl)cc1", "product": "C[C]=O + O=[C]c1ccc(Cl)cc1", "bond_dissociation_enthalpy_kcal_per_mol": 72.5}
{"substituent": "methoxy", "molecule": "COC(=O)C(C)=O", "product": "CO[C]=O + C[C]=O", "bond_dissociation_enthalpy_kcal_per_mol": 79.8}
{"substituent": "formyl", "molecule": "CC(=O)C(=O)C=O", "product": "C[C]=O + O=[C]C=O", "bond_dissociation_enthalpy_kcal_per_mol": 67.7}
{"substituent": "carboxy", "molecule": "CC(=O)C(=O)C(=O)O", "product": "C[C]=O + O=[C]C(=O)O", "bond_dissociation_enthalpy_kcal_per_mol": 70.9}
{"substituent": "trifluoromethoxy", "molecule": "CC(=O)C(=O)OC(F)(F)F", "product": "C[C]=O + O=[C]OC(F)(F)F", "bond_dissociation_enthalpy_kcal_per_mol": 78.4}
{"substituent": "tert-butyl", "molecule": "CC(=O)C(=O)C(C)(C)C", "product": "C[C]=O + CC(C)(C)[C]=O", "bond_dissociation_enthalpy_kcal_per_mol": 71.1}
{"substituent": "benzyl", "molecule": "CC(=O)C(=O)Cc1ccccc1", "product": "C[C]=O + O=[C]Cc1ccccc1", "bond_dissociation_enthalpy_kcal_per_mol": 74.2}
{"substituent": "propargyl", "molecule": "C#CCC(=O)C(C)=O", "product": "C#CC[C]=O + C[C]=O", "bond_dissociation_enthalpy_kcal_per_mol": 73.9}
{"substituent": "allyl", "molecule": "C=CCC(=O)C(C)=O", "product": "C=CC[C]=O + C[C]=O", "bond_dissociation_enthalpy_kcal_per_mol": 73.2}

{"substituent": "H", "molecule": "COC(O)CC(F)(F)F", "product": "C[O] + O[CH]CC(F)(F)F", "bond_dissociation_enthalpy_kcal_per_mol": 89.1}
{"substituent": "methylthio", "molecule": "COC(O)(CC(F)(F)F)SC", "product": "C[O] + CS[C](O)CC(F)(F)F", "bond_dissociation_enthalpy_kcal_per_mol": 83.4}
{"substituent": "vinyl", "molecule": "C=CC(O)(CC(F)(F)F)OC", "product": "C=C[C](O)CC(F)(F)F + C[O]", "bond_dissociation_enthalpy_kcal_per_mol": 73.1}
{"substituent": "ethyl", "molecule": "CCC(O)(CC(F)(F)F)OC", "product": "CC[C](O)CC(F)(F)F + C[O]", "bond_dissociation_enthalpy_kcal_per_mol": 87.8}
{"substituent": "4-methylphenyl", "molecule": "COC(O)(CC(F)(F)F)c1ccc(C)cc1", "product": "C[O] + Cc1ccc([C](O)CC(F)(F)F)cc1", "bond_dissociation_enthalpy_kcal_per_mol": 78.3}
{"substituent": "4-aminophenyl", "molecule": "COC(O)(CC(F)(F)F)c1ccc(N)cc1", "product": "C[O] + Nc1ccc([C](O)CC(F)(F)F)cc1", "bond_dissociation_enthalpy_kcal_per_mol": 78.4}